Enthalpies of isomers of C6H10O2S (computed, gas phase, 298.15 K, machine-learned potential, ±0.8 kJ/mol)

| isomer | ΔH relative to the lowest isomer listed (kJ/mol) |
| --- | --- |
| C#CCC[C@H](O)[S@](C)=O | 0.0 |
| C#CCC[C@H](O)[S@@](C)=O | 3.0 |